**Geometry (calculated, isolated molecules, Å, at the energy minimum)**

21
C7H8O4S2
C 2.8887 0.7563 -1.3184
C 2.0837 -0.4769 -1.6631
H 1.4963 -2.2531 0.5160
C 0.8809 -0.6592 -0.8000
H -2.1429 2.1440 1.2632
C 0.7280 -1.5510 0.2287
H 4.4443 1.6444 -1.8472
O 3.9742 0.8438 -2.1122
O 2.6270 1.5613 -0.4686
H -2.0397 1.0523 2.6840
O -3.6273 0.4385 -0.3710
C -0.5369 -1.4521 0.8592
H 1.8217 -0.4125 -2.7202
O -3.4361 -1.0906 1.5901
C -2.6405 1.3660 1.8354
H -0.8801 -2.0596 1.6820
C -1.3148 -0.4862 0.2816
S -2.9215 -0.0252 0.7850
H 2.7428 -1.3396 -1.5650
S -0.5240 0.2997 -1.0198
H -3.6236 1.6995 2.1604
SMILES: CS(=O)(=O)c1ccc(CC(=O)O)s1

16
C5H6O2S3
H -1.9147 -0.7419 -1.9025
H -0.0392 -0.3619 4.4601
O 1.5607 -0.5355 -2.2471
S -0.6207 -0.8869 1.2607
H 1.5361 1.4834 -0.3950
H -0.9948 -0.9213 -3.4247
C -1.0211 -0.4475 -2.4456
C -0.1885 0.4335 2.2738
C 0.6225 1.3323 1.6270
O 0.2220 -2.4447 -1.3594
C 0.2996 -0.2403 -0.0312
S -0.8198 0.5750 3.9066
C 0.9049 0.9446 0.2948
H 1.0032 2.2214 2.1046
H -0.9498 0.6319 -2.5399
S 0.3996 -1.0421 -1.5822
SMILES: CS(=O)(=O)c1ccc(S)s1

24
C11H9ClOS2
H -0.6706 4.8744 -2.6613
C -0.9838 2.1158 1.0172
C 1.7737 -3.2163 0.0862
C 0.2291 -1.3877 0.4676
H 2.2565 -1.1569 -0.2126
S 0.1564 4.1056 -0.5964
C -0.4613 -3.6735 0.8822
Cl 1.1470 -5.8082 0.5022
H -1.5426 0.2393 2.0426
C -0.0787 0.0454 0.4654
S 0.7290 1.1194 -0.6161
C -0.7473 3.9224 -2.1412
H -0.2751 3.1320 -2.7213
C 0.7962 -4.1150 0.4908
O 1.5830 4.2059 -0.9736
H -1.2123 -4.3881 1.1842
H -1.7869 3.6858 -1.9243
C -0.9638 0.7211 1.2694
H -1.5879 2.8300 1.5568
H -1.7278 -1.9721 1.1385
H 2.7472 -3.5765 -0.2107
C -0.7405 -2.3145 0.8620
C -0.1260 2.4703 0.0115
C 1.4867 -1.8584 0.0809
SMILES: C[S@](=O)c1ccc(-c2ccc(Cl)cc2)s1

24
C11H10OS2
C -0.3703 0.3547 1.4210
H -0.1609 -1.4857 -4.2671
H -1.0357 2.2663 -0.6207
C -1.0840 0.1533 4.1200
H 0.8558 -2.4929 -3.1817
O 3.1680 -0.9390 -3.1897
C 0.4963 -0.2384 2.3432
H -2.2926 1.2774 1.1603
H 1.2995 -2.3020 -4.9026
S 1.0555 -0.6686 -0.7325
H -1.3600 0.0755 5.1617
H 0.0142 1.9232 -3.0149
C -1.9523 0.7461 3.2091
C 0.1395 -0.3407 3.6817
C -0.0071 0.4729 0.0050
C -0.3993 1.4373 -0.8905
H 0.8221 -0.7989 4.3829
C 0.9697 0.1519 -2.2395
C 0.8485 -1.8211 -4.0376
H 1.4600 -0.6044 2.0143
C -1.6022 0.8414 1.8691
C 0.1698 1.2607 -2.1766
S 1.8743 -0.3936 -3.6550
H -2.9090 1.1248 3.5401
SMILES: C[S@](=O)c1ccc(-c2ccccc2)s1

17
C6H6O3S2
H -0.2170 2.0566 1.1927
H -2.4118 1.2653 -0.1111
C -1.4296 0.8350 -0.2268
S 2.4554 0.8356 0.7610
H -3.8803 -0.9595 -2.5022
H 3.5778 -0.6671 2.1803
C -0.2717 1.2559 0.4717
O -1.7836 -1.8257 -2.6968
C -2.0969 -0.9139 -1.9731
C 2.6135 -0.7031 1.6791
C 0.8241 0.5126 0.1224
S 0.4797 -0.6753 -1.0631
C -1.1730 -0.2010 -1.0872
H 2.5780 -1.5406 0.9838
O 2.2859 1.9129 1.7569
O -3.3523 -0.4337 -1.8885
H 1.8017 -0.7540 2.4009
SMILES: C[S@](=O)c1ccc(C(=O)O)s1

19
C7H8O2S2
H -1.8258 -0.2245 4.1237
C 1.6566 -0.4464 -0.3780
H 2.5705 -0.8550 -0.7823
H 2.2577 -0.0827 1.7293
H -0.5418 1.4654 -3.0350
H -2.0779 -0.6007 2.3938
H 1.0503 -1.2047 -2.9972
O -0.9881 -0.6134 -3.0320
C 0.3566 -0.4891 -2.5705
C 0.5282 -0.2476 -1.1265
O -1.3758 2.0954 2.4736
C -0.2291 0.5200 -3.4598
C -1.3384 -0.4334 3.1742
H -0.6642 -1.2825 3.2668
C 0.2335 0.4502 1.2049
S -0.7572 0.4237 -0.2008
S -0.3852 1.0339 2.7543
C 1.4922 -0.0305 0.9697
H 0.0379 0.5219 -4.5085
SMILES: C[S@](=O)c1ccc([C@@H]2CO2)s1